Bond strengths (calculated, isolated molecules, 298.15 K, machine-learned potential, ±0.018 eV)

**PCc1ccncc1**

bond: radicals formed | bond dissociation enthalpy (eV)
C-P: [PH2] + [CH2]c1ccncc1 | 2.612
P-H: [PH]Cc1ccncc1 + [H] (hydrogen atom) | 3.543
C-H: P[CH]c1ccncc1 + [H] (hydrogen atom) | 3.806
C-C: [CH2]P + [c]1ccncc1 | 4.297
C-H: PCc1c[c]ncc1 + [H] (hydrogen atom) | 4.653
C-H: PCc1[c]cncc1 + [H] (hydrogen atom) | 4.909

**[SiH3]CP**

C-P: [CH2][SiH3] + [PH2] | 3.056
P-H: [SiH3]C[PH] + [H] (hydrogen atom) | 3.485
C-Si: [SiH3] + [CH2]P | 3.649
Si-H: [SiH2]CP + [H] (hydrogen atom) | 4.023
C-H: [SiH3][CH]P + [H] (hydrogen atom) | 4.094

**[C-]#[N+]CC**

C-C: [C-]#[N+][CH2] + [CH3] (methyl radical) | 3.702
C-H: [C-]#[N+][CH]C + [H] (hydrogen atom) | 4.038
C-H: [C-]#[N+]C[CH2] + [H] (hydrogen atom) | 4.480

**[C-]#[N+]CC#CC**

C-H: [C-]#[N+][CH]C#CC + [H] (hydrogen atom) | 3.622
C-H: [C-]#[N+]CC#C[CH2] + [H] (hydrogen atom) | 3.984
C-C: [C-]#[N+][CH2] + [C]#CC | 4.976
C-C: [C]#CC[N+]#[C-] + [CH3] (methyl radical) | 5.526

**[C-]#[N+]CC#N**

C-H: [C-]#[N+][CH]C#N + [H] (hydrogen atom) | 3.813
C-C: [C-]#[N+][CH2] + [C]#N | 4.594

**[C-]#[N+]CC(=C)C**

C-H: [C-]#[N+][CH]C(=C)C + [H] (hydrogen atom) | 3.557
C-H: [C-]#[N+]CC([CH2])=C + [H] (hydrogen atom) | 3.880
C-C: [C-]#[N+][CH2] + C=[C]C | 4.042
C-C: [C-]#[N+]C[C]=C + [CH3] (methyl radical) | 4.431
C-H: [C-]#[N+]CC(=[CH])C + [H] (hydrogen atom) | 4.895